Calculated conformers (isolated molecules, atoms numbered as in the SMILES, hydrogens last, from a machine-learned potential, ±0.4 kJ/mol):

CN[C@@H](CO)c1cc(C#CP(C)C)cnc1C[C@@H]1CCCCCN1:

conformer	shape	energy above the lowest (kJ/mol)
1	C1-N2-C3-C4 165°; N2-C3-C4-O5 165°; C3-C4-O5-H32 -84°; N2-C3-C6-C7 121°; N15-C16-C17-C18 63°; hydrogen bond O5-H···N24 1.95 Å	0.0
2	C1-N2-C3-C4 68°; N2-C3-C4-O5 169°; C3-C4-O5-H32 -92°; N2-C3-C6-C7 116°; N15-C16-C17-C18 68°; hydrogen bond O5-H···N24 1.90 Å	1.5
3	C1-N2-C3-C4 -79°; N2-C3-C4-O5 180°; C3-C4-O5-H32 -79°; N2-C3-C6-C7 92°; N15-C16-C17-C18 61°; hydrogen bond O5-H···N24 1.88 Å	3.3
4	C1-N2-C3-C4 166°; N2-C3-C4-O5 -61°; C3-C4-O5-H32 174°; N2-C3-C6-C7 -33°; N15-C16-C17-C18 97°	4.3
5	C1-N2-C3-C4 84°; N2-C3-C4-O5 48°; C3-C4-O5-H32 -34°; N2-C3-C6-C7 -103°; N15-C16-C17-C18 -17°; hydrogen bond O5-H···N2 2.12 Å; hydrogen bond N24-H···N15 2.24 Å	5.7

C=C(C)CC#CC=O:

conformer	shape	energy above the lowest (kJ/mol)
1	C1-C2-C4-C5 0°	0.0
2	C1-C2-C4-C5 120°	1.3

O=C(O)CN(C(=O)O)c1cccs1:

conformer	shape	energy above the lowest (kJ/mol)
1	O1-C2-O3-H14 -1°; O1-C2-C4-N5 5°; C2-C4-N5-C6 79°; C4-N5-C6-O7 6°; N5-C6-O8-H17 -179°	0.0
2	O1-C2-O3-H14 1°; O1-C2-C4-N5 14°; C2-C4-N5-C6 -91°; C4-N5-C6-O7 178°; N5-C6-O8-H17 -179°	4.4
3	O1-C2-O3-H14 -1°; O1-C2-C4-N5 150°; C2-C4-N5-C6 101°; C4-N5-C6-O7 -178°; N5-C6-O8-H17 179°	4.9
4	O1-C2-O3-H14 0°; O1-C2-C4-N5 -8°; C2-C4-N5-C6 83°; C4-N5-C6-O7 -175°; N5-C6-O8-H17 180°	10.0